**Calculated enthalpies of isomers (isolated molecules, 298.15 K)**

**C17H22N2OSi (±4 kJ/mol)**

isomer,relative enthalpy (kJ/mol)
C[Si](C)(C)c1ccccc1Oc1nccc2c1CNCC2,0
CC(=O)c1nnc([C@H](c2ccccc2)[Si](C)(C)C)cc1C,51

**C9H15NO (±2 kJ/mol)**

isomer,relative enthalpy (kJ/mol)
C=CN1C[C@H](C(C)C)CC1=O,0
C=CN1CC[C@H](CC)CC1=O,12
C=C[C@H]1CC(=O)N(C(C)C)C1,17
C=C[C@H]1CCN(CC)C(=O)C1,27
CCN1C[C@H](C2CC2)CC1=O,50
CN1CC[C@H](C2CC2)CC1=O,56
C[C@H]1CCN(C2CC2)C(=O)C1,56
CC[C@H]1CC(=O)N(C2CC2)C1,57
C=C[C@H]1CCC(=O)[C@@H](CN)C1,59
N[C@H]1CCC(=O)[C@H](C2CC2)C1,84
CC[C@H]1NC(=O)[C@@H]1C1CCC1,100
CC(C)[C@H]1C(=O)N[C@@H]1C1CC1,101

**C8H14N2O4 (±1 kJ/mol)**

isomer,relative enthalpy (kJ/mol)
COC(=O)C/C(=N\CNC(C)=O)OC,0
COC(=O)C/C(=N/CNC(C)=O)OC,29